A molecule relaxed and distorted: calculated positions (Å); atoms in the order of the SMILES, hydrogens last

## CC(=O)CC(=N)OCO

30.4 kJ/mol higher:
18
positions
C -1.229 -2.912 -0.116
C -1.035 -1.574 0.467
O -1.344 -1.238 1.588
C -0.361 -0.621 -0.491
C 0.155 0.711 0.044
N 0.096 1.133 1.218
O 0.860 1.388 -0.919
C 1.332 2.635 -0.565
O 2.348 2.583 0.424
H -0.270 -3.433 -0.306
H -1.817 -3.542 0.574
H -1.710 -2.912 -1.086
H 0.422 -1.071 -1.038
H -1.113 -0.351 -1.302
H -0.455 0.556 1.812
H 1.753 3.046 -1.424
H 0.486 3.191 -0.176
H 1.871 2.303 1.242

Relaxed:
18
positions
C -1.218 -2.945 -0.109
C -1.008 -1.564 0.450
O -1.340 -1.277 1.580
C -0.372 -0.578 -0.508
C 0.174 0.705 0.057
N 0.087 1.172 1.231
O 0.836 1.363 -0.918
C 1.327 2.655 -0.530
O 2.331 2.581 0.413
H -0.249 -3.421 -0.265
H -1.809 -3.537 0.582
H -1.710 -2.892 -1.080
H 0.428 -1.079 -1.057
H -1.120 -0.331 -1.265
H -0.465 0.543 1.806
H 1.742 3.075 -1.439
H 0.474 3.233 -0.174
H 1.892 2.297 1.225